## Enthalpies of isomers (computed, gas phase, 298.15 K, from a machine-learned potential, ±0.2 kcal/mol)

### C7H8N2

{"isomer": "C#C/C(CCC#N)=N/C", "enthalpy_above_the_lowest_of_these_kcal_per_mol": 4.8}
{"isomer": "C#C/C(CCC#N)=N\\C", "enthalpy_above_the_lowest_of_these_kcal_per_mol": 0.0}

### C6H14N2OS

{"isomer": "C[C@@]1(CN)SCN[C@H]1CO", "enthalpy_above_the_lowest_of_these_kcal_per_mol": 0.7}
{"isomer": "C[C@@]1(CN)SCN[C@@H]1CO", "enthalpy_above_the_lowest_of_these_kcal_per_mol": 0.0}